# Calculated bonds broken and formed (isolated molecules, 298.15 K, bond dissociation enthalpies in kcal/mol, from a machine-learned potential, ±0.5 kcal/mol)

C=C=CCN + OO (hydrogen peroxide) → C=C=CCO + NO (hydroxylamine)
Broken: C-N in C=C=CCN 73.3, O-O in OO (hydrogen peroxide) 50.1
Formed: C-O in C=C=CCO 81.3, N-O in NO (hydroxylamine) 63.6
ΔH = 123.4 - 144.9 = -21.5 kcal/mol

CCC1CCCC(c2ccccc2)N1 + Cl (hydrogen chloride) → ClC1CCCC(c2ccccc2)N1 + CC (ethane)
Broken: C-C in CCC1CCCC(c2ccccc2)N1 82.7, Cl-H in Cl (hydrogen chloride) 103.0
Formed: C-Cl in ClC1CCCC(c2ccccc2)N1 83.6, C-H in CC (ethane) 101.0
ΔH = 185.7 - 184.6 = 1.1 kcal/mol

CC(C)c1cscc1C(F)(F)F + ClCl (chlorine) → Cl (hydrogen chloride) + CC(CCl)c1cscc1C(F)(F)F
Broken: H-C in CC(C)c1cscc1C(F)(F)F 101.4, Cl-Cl in ClCl (chlorine) 57.8
Formed: H-Cl in Cl (hydrogen chloride) 103.0, C-Cl in CC(CCl)c1cscc1C(F)(F)F 85.2
ΔH = 159.2 - 188.2 = -29.0 kcal/mol

C#CCNC(=O)NCC + [H][H] (hydrogen) → C#CCNC(N)=O + CC (ethane)
Broken: N-C in C#CCNC(=O)NCC 90.6, H-H in [H][H] (hydrogen) 104.1
Formed: N-H in C#CCNC(N)=O 107.9, C-H in CC (ethane) 101.0
ΔH = 194.7 - 208.9 = -14.2 kcal/mol